Distorted molecules, calculated positions (Å) and forces (kcal/mol/Å, ±0.2). Atoms in the order of the SMILES, hydrogens last

# O=[N+]([O-])c1ccc([C@@H]2[C@H]3CCC[C@H]32)cc1

Energy above the relaxed shape: 6.7 kcal/mol

atom  x (Å)   y (Å)   z (Å)   Fx (kcal/mol/Å)  Fy (kcal/mol/Å)  Fz (kcal/mol/Å)
O1    -0.577  3.845   -4.154  -1.1             -0.9             0.1
N2    -1.306  2.938   -3.777  2.6              2.0              -0.1
O3    -2.391  2.666   -4.271  -0.2             -0.4             0.3
C4    -0.845  2.119   -2.653  2.8              -3.5             5.5
C5    -1.648  1.080   -2.207  0.3              -0.5             0.7
C6    -1.207  0.306   -1.144  4.7              5.7              -2.3
C7    0.024   0.560   -0.527  32.1             20.2             3.0
C8    0.514   -0.252  0.607   -2.8             -2.3             0.5
C9    0.200   -1.732  0.651   -0.2             -0.4             0.1
C10   1.148   -2.611  1.439   0.1              -0.6             -0.2
C11   1.354   -1.867  2.767   0.1              0.2              0.6
C12   0.046   -1.095  3.001   -0.2             0.2              0.1
C13   -0.478  -0.800  1.611   0.0              -0.5             0.5
C14   0.879   1.634   -0.970  -141.8           -29.2            -71.1
C15   0.378   2.402   -2.068  27.5             -8.7             27.4
H16   -2.594  0.891   -2.689  -0.3             0.0              -0.1
H17   -1.832  -0.504  -0.795  0.9              0.0              0.6
H18   1.478   0.059   0.988   0.1              -0.2             0.2
H19   -0.325  -2.143  -0.200  0.2              0.0              0.1
H20   0.666   -3.575  1.613   0.3              0.3              0.0
H21   2.088   -2.800  0.920   -0.2             0.0              0.1
H22   2.187   -1.171  2.681   -0.1             -0.2             0.0
H23   1.589   -2.542  3.589   -0.1             0.2              -0.3
H24   0.195   -0.198  3.602   0.0              0.0              -0.1
H25   -0.680  -1.724  3.520   0.1              -0.1             0.0
H26   -1.512  -0.513  1.481   0.3              0.0              0.1
H27   1.755   1.826   -0.540  76.5             16.9             37.3
H28   0.973   3.218   -2.445  -1.7             1.8              -2.8

# CS(=O)(=O)[C@H]1C(=O)OC[C@H]1N

Energy above the relaxed shape: 15.9 kcal/mol

atom  x (Å)   y (Å)   z (Å)   Fx (kcal/mol/Å)  Fy (kcal/mol/Å)  Fz (kcal/mol/Å)
C1    2.669   0.008   0.168   11.2             -32.1            -125.0
S2    1.108   -0.814  0.113   2.9              21.1             65.6
O3    1.114   -1.725  1.212   0.7              -11.3            9.7
O4    0.740   -1.302  -1.155  -1.8             -5.6             -45.2
C5    -0.046  0.490   0.563   -21.8            -14.8            -19.2
C6    0.025   1.614   -0.456  81.0             31.4             66.4
O7    0.914   2.453   -0.441  -19.3            -17.3            -10.5
O8    -0.985  1.646   -1.218  -61.2            1.7              -50.4
C9    -1.830  0.506   -1.027  -19.7            -13.7            10.8
C10   -1.550  -0.002  0.398   40.4             -27.1            -22.9
N11   -1.851  -1.424  0.539   -29.8            61.4             -67.6
H12   2.701   0.722   -0.735  0.3              -19.0            38.8
H13   2.834   0.452   1.069   7.3              27.7             55.1
H14   3.417   -0.812  -0.068  -19.2            20.4             12.3
H15   0.177   0.837   1.561   6.2              1.5              2.6
H16   -1.587  -0.238  -1.770  6.6              -5.6             -2.6
H17   -2.886  0.752   -1.161  7.6              10.3             0.5
H18   -2.105  0.545   1.107   -17.9            13.9             17.6
H19   -1.721  -1.715  1.428   14.1             -29.0            72.3
H20   -1.344  -1.964  -0.118  12.4             -13.7            -8.3

# CC#C[C@H](O)[C@@H](O)CCF

Energy above the relaxed shape: 128.6 kcal/mol

atom  x (Å)   y (Å)   z (Å)   Fx (kcal/mol/Å)  Fy (kcal/mol/Å)  Fz (kcal/mol/Å)
C1    1.896   1.979   2.602   -16.0            17.2             -103.8
C2    1.552   1.008   1.342   82.0             226.5            296.2
C3    1.372   0.341   0.474   -29.8            -137.0           -171.7
C4    1.088   -0.421  -0.600  -45.8            -157.7           -143.0
O5    1.873   -0.116  -1.904  -8.5             74.3             71.7
C6    -0.471  -0.487  -1.093  15.3             57.9             118.3
O7    -0.591  -1.069  -2.231  38.3             -59.7            -157.8
C8    -1.487  -1.165  -0.061  215.1            19.2             106.5
C9    -2.840  -1.070  -0.331  5.4              44.4             -58.2
F10   -2.934  0.319   -0.281  -46.7            24.5             -18.6
H11   3.065   1.881   2.885   -76.7            4.3              -4.0
H12   0.995   1.797   3.226   34.8             0.6              14.4
H13   1.617   3.088   2.094   29.2             -63.8            36.2
H14   1.239   -1.627  -0.619  8.5              61.8             23.2
H15   2.129   0.863   -1.675  -11.2            -60.1            -27.3
H16   -0.738  0.543   -1.131  -10.3            28.3             -1.9
H17   0.173   -0.861  -2.929  -51.6            -5.8             62.4
H18   -1.004  -2.102  0.264   -18.2            -6.8             -14.5
H19   -1.108  -0.487  1.138   -35.7            -39.2            -77.9
H20   -2.948  -1.464  -1.362  -25.6            6.3              14.7
H21   -3.364  -1.411  0.469   -52.4            -35.2            35.3

# COC(=O)c1cccc(C(N)=O)c1

Energy above the relaxed shape: 85.1 kcal/mol

atom  x (Å)   y (Å)   z (Å)   Fx (kcal/mol/Å)  Fy (kcal/mol/Å)  Fz (kcal/mol/Å)
C1    3.211   1.180   2.365   -237.5           20.9             189.5
O2    2.011   0.343   2.035   55.2             16.8             -43.2
C3    1.554   0.748   0.796   -90.3            -59.5            50.8
O4    1.880   1.722   0.232   27.3             30.8             -31.6
C5    0.231   -0.107  0.421   122.9            14.3             121.3
C6    -0.160  -1.128  1.279   28.9             9.9              17.3
C7    -1.210  -1.854  0.877   -111.2           -75.6            -52.0
C8    -1.923  -1.588  -0.430  40.6             -32.2            44.6
C9    -1.288  -0.554  -1.191  -182.7           -134.3           -46.9
C10   -2.011  -0.359  -2.464  -40.2            55.8             -42.5
N11   -1.866  0.895   -3.099  73.0             -25.4            111.5
O12   -2.863  -1.126  -2.884  21.7             -5.2             1.1
C13   -0.359  0.151   -0.699  104.7            143.6            -75.7
H14   2.686   2.125   2.745   32.3             -13.8            -33.5
H15   3.964   1.232   1.850   162.8            15.1             -159.3
H16   3.587   0.867   3.310   -1.5             -28.9            19.3
H17   0.387   -1.359  2.204   -7.6             5.5              -14.6
H18   -1.620  -2.788  1.439   21.5             45.4             -17.2
H19   -2.782  -2.311  -0.838  50.3             48.5             23.2
H20   -1.455  1.691   -2.611  -0.9             -19.4            -3.1
H21   -2.308  1.154   -3.874  -57.1            9.9              -83.8
H22   0.102   0.959   -1.361  -12.3            -22.3            24.9

# O=[N+]([O-])[C@H]1CN=NN1

Energy above the relaxed shape: 53.0 kcal/mol

atom  x (Å)   y (Å)   z (Å)   Fx (kcal/mol/Å)  Fy (kcal/mol/Å)  Fz (kcal/mol/Å)
O1    -2.352  -0.169  0.441   26.6             -29.6            -17.6
N2    -1.300  0.433   0.466   -13.5            131.7            59.0
O3    -1.203  1.559   1.072   -5.4             -45.0            -3.5
C4    -0.090  0.419   -0.421  -1.4             -114.8           -59.7
C5    1.232   0.213   0.209   -108.2           6.4              178.4
N6    1.373   -1.206  0.611   -19.0            -28.7            -65.9
N7    0.645   -1.929  -0.147  -1.7             95.6             15.0
N8    -0.095  -0.895  -1.079  45.0             -23.0            -0.2
H9    -0.362  1.113   -1.207  16.9             13.1             7.0
H10   2.009   0.667   -0.136  111.0            48.1             -67.7
H11   1.129   0.741   1.241   8.4              -15.1            -31.2
H12   -1.025  -1.147  -1.040  -58.5            -38.7            -13.7

# C=CC[C@H]1CCC=C1C#N

Energy above the relaxed shape: 22.8 kcal/mol

atom  x (Å)   y (Å)   z (Å)   Fx (kcal/mol/Å)  Fy (kcal/mol/Å)  Fz (kcal/mol/Å)
C1    2.941   -1.274  0.081   -0.1             -0.5             -0.3
C2    1.696   -1.578  -0.283  0.0              -0.2             0.0
C3    0.759   -0.630  -0.962  0.5              -0.1             0.9
C4    -0.473  -0.344  -0.104  0.8              -5.3             3.9
C5    -0.155  0.372   1.223   11.7             -54.2            63.0
C6    -1.342  1.314   1.492   -0.4             -3.6             4.8
C7    -1.924  1.523   0.124   1.5              -1.4             -0.8
C8    -1.455  0.616   -0.742  -0.4             1.5              1.2
C9    -1.852  0.502   -2.107  0.1              -0.5             -1.5
N10   -2.143  0.373   -3.223  0.3              0.2              1.5
H11   3.359   -0.298  -0.119  0.3              0.6              -0.1
H12   3.574   -1.993  0.580   0.0              -0.1             0.0
H13   1.307   -2.568  -0.066  0.0              0.2              0.0
H14   0.434   -1.051  -1.917  -0.1             0.2              -0.1
H15   1.273   0.309   -1.177  0.0              0.2              -0.2
H16   -0.990  -1.290  0.087   0.1              0.3              -0.5
H17   0.088   -0.530  2.281   -16.6            66.9             -77.8
H18   0.751   0.966   1.082   1.7              -4.7             5.5
H19   -2.089  0.850   2.141   -0.1             0.4              -0.2
H20   -1.043  2.246   1.968   0.7              0.0              0.3
H21   -2.659  2.276   -0.117  0.1              0.2              0.3

# OC/C=C(\O)CCc1ccccc1

Energy above the relaxed shape: 16.3 kcal/mol

atom  x (Å)   y (Å)   z (Å)   Fx (kcal/mol/Å)  Fy (kcal/mol/Å)  Fz (kcal/mol/Å)
O1    1.855   -1.035  2.053   18.5             22.9             10.7
C2    1.942   0.416   2.310   -57.6            -19.0            -27.2
C3    1.378   1.185   1.098   -7.4             -2.7             79.9
C4    1.582   0.842   -0.132  46.0             -28.8            -71.8
O5    2.443   -0.195  -0.519  -13.3            -5.3             48.7
C6    1.026   1.498   -1.342  -19.9            -66.3            -2.1
C7    0.161   0.448   -2.148  -39.1            45.1             33.7
C8    -0.882  -0.155  -1.196  31.5             -6.2             -24.7
C9    -2.001  0.528   -0.836  -34.3            9.8              12.8
C10   -2.935  -0.042  0.062   5.2              12.4             -1.9
C11   -2.717  -1.276  0.608   32.3             -45.6            -19.4
C12   -1.565  -2.059  0.149   -45.5            72.0             24.1
C13   -0.667  -1.433  -0.670  25.4             -22.0            -21.0
H14   0.946   -1.223  1.853   -14.8            -1.9             -3.6
H15   1.405   0.663   3.244   4.5              -1.7             -12.3
H16   2.955   0.592   2.439   44.2             7.8              6.7
H17   0.655   1.948   1.294   -4.6             10.0             2.1
H18   2.564   -0.745  0.323   -3.4             18.2             -34.0
H19   0.432   2.294   -1.057  -28.6            38.8             11.4
H20   1.779   1.818   -1.986  34.6             15.6             -21.0
H21   -0.386  0.985   -2.942  7.9              -4.2             4.7
H22   0.777   -0.276  -2.585  19.4             -25.6            -10.8
H23   -2.229  1.510   -1.240  4.2              -1.9             -0.9
H24   -3.827  0.496   0.356   1.8              3.7              -2.7
H25   -3.433  -1.731  1.283   2.6              2.6              -0.6
H26   -1.362  -2.975  0.590   5.1              -38.6            11.1
H27   0.233   -1.987  -1.014  -14.6            10.8             8.0

# CC(=O)/N=C/C=C\[C@H]1CO1

Energy above the relaxed shape: 57.6 kcal/mol

atom  x (Å)   y (Å)   z (Å)   Fx (kcal/mol/Å)  Fy (kcal/mol/Å)  Fz (kcal/mol/Å)
C1    3.046   2.411   -0.433  98.5             37.1             -266.8
C2    2.264   1.404   -1.025  -49.3            -96.6            -4.3
O3    2.710   0.415   -1.614  -23.4            46.3             13.8
N4    0.789   1.520   -0.687  112.2            97.8             -53.0
C5    0.280   0.448   -0.486  -146.3           -82.1            52.0
C6    -1.255  0.489   -0.206  38.3             87.0             -11.0
C7    -2.022  -0.483  0.208   -27.6            -29.8            -16.9
C8    -1.503  -1.816  0.371   -81.4            -64.6            47.1
C9    -2.251  -2.678  1.426   103.4            -29.5            -88.0
O10   -2.487  -2.885  0.018   10.1             20.6             18.3
H11   2.961   2.596   0.435   -47.9            48.8             268.0
H12   4.125   2.215   -0.574  -13.0            -3.2             -5.6
H13   2.867   3.396   -0.988  1.3              -27.8            15.9
H14   0.694   -0.518  -0.335  25.2             -16.4            -10.1
H15   -1.688  1.548   -0.251  17.6             -37.3            -5.9
H16   -3.134  -0.429  0.253   24.9             6.1              7.5
H17   -0.549  -2.170  0.137   32.2             2.8              -6.6
H18   -1.637  -3.467  1.868   -9.1             5.0              1.4
H19   -3.003  -2.294  1.955   -65.5            35.8             44.2